Geometry and vibrations, calculated (gas phase, Å, at the energy minimum):

C#C[C@@H]([C@@H](CC)c1conn1)[P@@](C)[C@H](F)[C@H](O)CN, C12H19FN3O2P:

38
C#C[C@@H]([C@@H](CC)c1conn1)[P@@](C)[C@H](F)[C@H](O)CN
C -1.8681 3.3332 -1.2298
C -1.1102 2.4075 -1.0709
C -0.2358 1.2613 -0.8447
C 0.7959 1.5278 0.2790
C 1.6312 2.7758 -0.0151
C 2.8053 2.9335 0.9396
C 0.1424 1.5865 1.6204
C -0.6161 2.5331 2.2234
O -1.0072 2.0853 3.4175
N -0.4573 0.7862 3.5525
N 0.1942 0.5294 2.5085
P -1.3422 -0.2063 -0.4727
C -1.9431 -0.5362 -2.1724
C -0.0055 -1.4911 -0.3597
F 0.9850 -1.3290 -1.3420
C -0.5420 -2.9113 -0.4979
O -1.7600 -3.0684 0.2137
C 0.4905 -3.9439 -0.0633
N 0.0879 -5.3268 -0.2526
H -2.5307 4.1480 -1.3875
H 0.3205 1.0515 -1.7613
H 1.4702 0.6695 0.2974
H 0.9867 3.6562 0.0231
H 1.9951 2.7050 -1.0422
H 3.4732 2.0740 0.8793
H 2.4675 3.0204 1.9717
H 3.3830 3.8246 0.7002
H -0.9466 3.5121 1.9307
H -2.5905 -1.4114 -2.1528
H -2.5352 0.3184 -2.4968
H -1.1269 -0.6958 -2.8764
H 0.4915 -1.3691 0.6081
H -0.7983 -3.0749 -1.5467
H -1.6170 -2.8184 1.1317
H 1.4219 -3.7659 -0.6007
H 0.6996 -3.7846 0.9991
H 0.0310 -5.5434 -1.2390
H -0.8398 -5.4626 0.1284

Frequencies (harmonic, cm-1): 28, 38, 42, 53, 63, 72, 76, 96, 111, 120, 135, 156, 176, 190, 208, 213, 234, 244, 253, 269, 279, 297, 322, 344, 375, 393, 416, 462, 473, 510, 560, 598, 631, 642, 660, 674, 694, 706, 755, 766, 771, 823, 833, 849, 886, 892, 902, 925, 952, 980, 1001, 1018, 1032, 1053, 1070, 1095, 1116, 1124, 1129, 1138, 1144, 1179, 1182, 1224, 1230, 1263, 1284, 1302, 1320, 1329, 1332, 1336, 1376, 1385, 1391, 1399, 1413, 1418, 1420, 1443, 1476, 1479, 1492, 1498, 1508, 1514, 1624, 1670, 2160, 3020, 3036, 3036, 3038, 3040, 3052, 3065, 3066, 3083, 3098, 3115, 3121, 3128, 3135, 3296, 3458, 3501, 3586, 3799
Zero-point energy: 803.8 kJ/mol
Entropy at 298.15 K (vibrations below 60 cm^-1 counted as 60): 648.7 J/(mol K)
Rotational constants (GHz): 0.479, 0.225, 0.205

C#C[C@@H]([C@@H](CC)c1conn1)[P@](C)[C@H](F)[C@@H](O)CN, C12H19FN3O2P:

38
C#C[C@@H]([C@@H](CC)c1conn1)[P@](C)[C@H](F)[C@@H](O)CN
C 0.9277 -1.6333 -1.7103
C 0.4227 -1.1575 -0.7227
C -0.1687 -0.5509 0.4659
C 0.7634 -0.6774 1.6955
C 1.0990 -2.1421 1.9915
C 1.8188 -2.3164 3.3206
C 1.9907 0.1631 1.5550
C 3.0525 0.0934 0.7155
O 3.8902 1.0947 0.9839
N 3.3049 1.8235 2.0537
N 2.2210 1.2652 2.3560
P -0.5851 1.2402 0.0934
C -1.2842 1.7427 1.7136
C -2.2048 0.9785 -0.7830
F -3.0337 0.1181 -0.0591
C -2.1124 0.4728 -2.2050
O -3.4147 0.5978 -2.7543
C -1.1139 1.2621 -3.0445
N -1.3117 0.9131 -4.4535
H 1.3464 -2.0644 -2.5863
H -1.1022 -1.0691 0.6995
H 0.2175 -0.2786 2.5521
H 0.1672 -2.7116 1.9952
H 1.7039 -2.5419 1.1755
H 2.7572 -1.7631 3.3377
H 2.0449 -3.3650 3.5050
H 1.2049 -1.9546 4.1455
H 3.3185 -0.5747 -0.0820
H -1.8201 2.6807 1.5680
H -1.9733 1.0027 2.1182
H -0.4739 1.9280 2.4164
H -2.7042 1.9522 -0.8001
H -1.8138 -0.5790 -2.1921
H -3.3779 0.1737 -3.6165
H -1.2396 2.3323 -2.8512
H -0.1019 0.9919 -2.7489
H -0.4465 1.0035 -4.9653
H -1.9685 1.5496 -4.8827

Frequencies (harmonic, cm-1): 21, 31, 40, 47, 59, 75, 83, 97, 110, 122, 126, 136, 147, 170, 208, 211, 242, 248, 257, 269, 295, 321, 341, 376, 394, 410, 453, 464, 472, 478, 569, 604, 633, 644, 656, 660, 698, 717, 745, 752, 779, 824, 852, 863, 875, 898, 906, 914, 951, 979, 1002, 1030, 1045, 1054, 1068, 1074, 1102, 1123, 1126, 1143, 1145, 1182, 1183, 1222, 1237, 1266, 1284, 1289, 1315, 1325, 1333, 1336, 1349, 1376, 1383, 1392, 1417, 1421, 1443, 1451, 1474, 1484, 1488, 1497, 1508, 1514, 1620, 1661, 2159, 3010, 3034, 3036, 3038, 3040, 3050, 3051, 3067, 3084, 3109, 3115, 3122, 3125, 3138, 3297, 3455, 3526, 3610, 3810
Zero-point energy: 804.2 kJ/mol
Entropy at 298.15 K (vibrations below 60 cm^-1 counted as 60): 648.7 J/(mol K)
Rotational constants (GHz): 0.546, 0.207, 0.198

CN(C)[C@@H]1CCC[C@H](C(N)=O)O1, C8H16N2O2:

28
CN(C)[C@@H]1CCC[C@H](C(N)=O)O1
C -2.2259 0.3519 -1.4382
N -1.6600 1.1863 -0.3894
C -2.4894 1.1412 0.8045
C -0.2857 0.9386 -0.0965
C 0.6552 1.1689 -1.2646
C 2.0951 0.9204 -0.8239
C 2.2284 -0.4675 -0.2105
C 1.1897 -0.6394 0.8877
C 1.2702 -2.0298 1.4949
N 0.1360 -2.7567 1.4195
O 2.3063 -2.4271 1.9948
O -0.1189 -0.4072 0.3945
H -2.2384 -0.7124 -1.1739
H -1.6746 0.4754 -2.3659
H -3.2510 0.6725 -1.6151
H -2.5920 0.1289 1.2135
H -2.0562 1.7801 1.5724
H -3.4816 1.5187 0.5629
H -0.0052 1.6155 0.7215
H 0.4036 0.4802 -2.0718
H 0.5206 2.1868 -1.6299
H 2.3833 1.6717 -0.0830
H 2.7740 1.0311 -1.6690
H 2.0549 -1.2329 -0.9709
H 3.2180 -0.6324 0.2117
H 1.4033 0.0681 1.7003
H -0.6855 -2.3523 1.0109
H 0.1255 -3.6785 1.8136

Frequencies (harmonic, cm-1): 37, 63, 115, 124, 132, 214, 228, 245, 265, 282, 310, 332, 367, 410, 440, 475, 506, 533, 570, 631, 637, 727, 846, 853, 881, 910, 930, 974, 1004, 1041, 1073, 1084, 1100, 1116, 1124, 1140, 1155, 1183, 1193, 1220, 1260, 1292, 1313, 1330, 1340, 1362, 1376, 1384, 1396, 1416, 1437, 1445, 1476, 1483, 1490, 1492, 1505, 1508, 1511, 1526, 1606, 1767, 2982, 2985, 2986, 2989, 3027, 3043, 3054, 3081, 3091, 3093, 3110, 3118, 3124, 3144, 3605, 3749
Zero-point energy: 648.2 kJ/mol
Entropy at 298.15 K (vibrations below 60 cm^-1 counted as 60): 459.9 J/(mol K)
Rotational constants (GHz): 1.403, 0.666, 0.512

CS(=O)(=O)/C=N/CCC(=O)O, C5H9NO4S:

20
CS(=O)(=O)/C=N/CCC(=O)O
C 2.6933 0.6123 1.1087
S 1.9878 1.5978 -0.1673
O 2.9631 1.7954 -1.1986
O 1.3321 2.7260 0.4234
C 0.7171 0.5672 -0.8621
N 0.4973 -0.5780 -0.3835
C -0.5761 -1.3565 -0.9908
C -1.7155 -1.4887 0.0037
C -2.4497 -0.1860 0.1769
O -2.4090 0.7398 -0.5905
O -3.1930 -0.1762 1.2974
H 3.4698 1.2407 1.5398
H 3.1167 -0.2876 0.6758
H 1.9310 0.3769 1.8434
H 0.1883 1.0380 -1.6940
H -0.9387 -0.9012 -1.9153
H -0.1764 -2.3443 -1.2119
H -2.4411 -2.2242 -0.3476
H -1.3536 -1.8293 0.9721
H -3.6434 0.6779 1.3205

Frequencies (harmonic, cm-1): 22, 35, 61, 108, 120, 166, 194, 248, 294, 320, 339, 375, 415, 481, 523, 532, 549, 627, 670, 723, 825, 876, 903, 920, 975, 978, 1012, 1076, 1090, 1169, 1182, 1236, 1264, 1320, 1331, 1356, 1375, 1392, 1431, 1451, 1458, 1462, 1502, 1700, 1816, 3039, 3066, 3071, 3078, 3110, 3124, 3176, 3196, 3766
Zero-point energy: 397.9 kJ/mol
Entropy at 298.15 K (vibrations below 60 cm^-1 counted as 60): 457.9 J/(mol K)
Rotational constants (GHz): 1.870, 0.491, 0.458

CS(=O)(=O)/C=N\CCC(=O)O, C5H9NO4S:

20
CS(=O)(=O)/C=N\CCC(=O)O
C 2.1396 -0.9358 0.8371
S 0.7322 -1.6525 1.6195
O 1.0796 -1.9913 2.9682
O 0.1725 -2.6389 0.7411
C -0.4187 -0.2613 1.7641
N -1.2178 0.1938 0.9034
C -1.3286 -0.3374 -0.4486
C -1.5263 0.8204 -1.4070
C -0.2822 1.6515 -1.5449
O 0.8179 1.3315 -1.1692
O -0.5231 2.8155 -2.1706
H 2.5503 -0.1727 1.4925
H 1.8412 -0.5097 -0.1171
H 2.8496 -1.7505 0.7075
H -0.3847 0.1697 2.7618
H -2.2187 -0.9664 -0.4608
H -0.4856 -0.9539 -0.7519
H -1.7778 0.4507 -2.4027
H -2.3435 1.4633 -1.0844
H 0.3241 3.2741 -2.2381

Frequencies (harmonic, cm-1): 42, 50, 70, 91, 151, 188, 210, 230, 273, 296, 346, 409, 443, 491, 520, 539, 594, 642, 668, 735, 780, 819, 871, 887, 980, 984, 994, 1045, 1092, 1172, 1180, 1241, 1275, 1324, 1330, 1359, 1375, 1404, 1434, 1454, 1459, 1465, 1487, 1695, 1808, 3056, 3063, 3071, 3118, 3128, 3131, 3164, 3177, 3769
Zero-point energy: 398.3 kJ/mol
Entropy at 298.15 K (vibrations below 60 cm^-1 counted as 60): 454.2 J/(mol K)
Rotational constants (GHz): 2.138, 0.518, 0.478